Conformers (calculated, isolated molecules, atoms numbered as in the SMILES, hydrogens last, machine-learned potential, ±0.1 kcal/mol):

O=[N+]([O-])[C@@H]1OCC[C@@]23CCCC[C@@H]2CC[C@@H]13:

{"conformer": "1", "shape": "O1-N2-C4-O5 -173°; N2 on C4 axial; C9 on C8 axial; C13 on C8 equatorial; C15 on C16 axial; C7 on C8 equatorial; C16 on C8 axial; C14 on C13 equatorial", "energy_above_the_lowest_kcal_per_mol": 0.00}
{"conformer": "2", "shape": "O1-N2-C4-O5 7°", "energy_above_the_lowest_kcal_per_mol": 3.49}
{"conformer": "3", "shape": "O1-N2-C4-O5 -140°", "energy_above_the_lowest_kcal_per_mol": 3.69}
{"conformer": "4", "shape": "O1-N2-C4-O5 9°", "energy_above_the_lowest_kcal_per_mol": 3.98}

O=[N+]([O-])[C@@H]1OCC[C@@]23CCCC[C@H]2CC[C@H]13:

{"conformer": "1", "shape": "O1-N2-C4-O5 -180°; N2 on C4 axial; C9 on C8 axial; C13 on C8 equatorial; C15 on C16 equatorial; C7 on C8 axial; C16 on C8 equatorial; C14 on C13 equatorial", "energy_above_the_lowest_kcal_per_mol": 0.00}
{"conformer": "2", "shape": "O1-N2-C4-O5 2°", "energy_above_the_lowest_kcal_per_mol": 2.69}
{"conformer": "3", "shape": "O1-N2-C4-O5 -175°", "energy_above_the_lowest_kcal_per_mol": 5.19}

O=[N+]([O-])[C@@H]1OCC[C@]23CCCC[C@@H]2CC[C@@H]13:

{"conformer": "1", "shape": "O1-N2-C4-O5 35°", "energy_above_the_lowest_kcal_per_mol": 0.00}
{"conformer": "2", "shape": "O1-N2-C4-O5 -151°", "energy_above_the_lowest_kcal_per_mol": 2.15}
{"conformer": "3", "shape": "O1-N2-C4-O5 39°", "energy_above_the_lowest_kcal_per_mol": 3.93}
{"conformer": "4", "shape": "O1-N2-C4-O5 -147°", "energy_above_the_lowest_kcal_per_mol": 6.35}

O=[N+]([O-])[C@@H]1OCO[C@@]1(Cl)/C=N/[C@@]12CCCC[C@H]1CCCCCO2:

{"conformer": "1", "shape": "O1-N2-C4-O5 24°; O7-C8-C10-N11 129°; C10-N11-C12-C13 122°; N11 on C12 axial; O23 on C12 equatorial; C18 on C17 equatorial", "energy_above_the_lowest_kcal_per_mol": 0.00}
{"conformer": "2", "shape": "O1-N2-C4-O5 21°; O7-C8-C10-N11 -146°; C10-N11-C12-C13 114°; N11 on C12 axial; O23 on C12 equatorial; C18 on C17 equatorial", "energy_above_the_lowest_kcal_per_mol": 3.55}
{"conformer": "3", "shape": "O1-N2-C4-O5 -158°; O7-C8-C10-N11 124°; C10-N11-C12-C13 96°; N11 on C12 axial; O23 on C12 equatorial; C18 on C17 equatorial", "energy_above_the_lowest_kcal_per_mol": 5.49}
{"conformer": "4", "shape": "O1-N2-C4-O5 -157°; O7-C8-C10-N11 130°; C10-N11-C12-C13 125°", "energy_above_the_lowest_kcal_per_mol": 6.05}

O=[N+]([O-])[C@@H]1OS[C@@H]2CCC[C@@H](F)[C@@H](C(F)(F)F)[C@@H]12:

{"conformer": "1", "shape": "O1-N2-C4-O5 -172°; C11-C13-C14-F15 -68°", "energy_above_the_lowest_kcal_per_mol": 0.00}
{"conformer": "2", "shape": "O1-N2-C4-O5 101°; C11-C13-C14-F15 -159°", "energy_above_the_lowest_kcal_per_mol": 0.47}
{"conformer": "3", "shape": "O1-N2-C4-O5 6°; C11-C13-C14-F15 -53°", "energy_above_the_lowest_kcal_per_mol": 1.09}
{"conformer": "4", "shape": "O1-N2-C4-O5 -77°; C11-C13-C14-F15 -37°", "energy_above_the_lowest_kcal_per_mol": 4.23}
{"conformer": "5", "shape": "O1-N2-C4-O5 74°; C11-C13-C14-F15 -62°", "energy_above_the_lowest_kcal_per_mol": 4.62}

O=[N+]([O-])[C@@H]1S[C@H]1/C=N/O:

{"conformer": "1", "shape": "O1-N2-C4-S5 -133°; S5-C6-C7-N8 -136°; C7-N8-O9-H13 -180°", "energy_above_the_lowest_kcal_per_mol": 0.00}
{"conformer": "2", "shape": "O1-N2-C4-S5 51°; S5-C6-C7-N8 88°; C7-N8-O9-H13 -179°", "energy_above_the_lowest_kcal_per_mol": 0.75}